Distorted molecules, calculated positions (bohr) and forces (hartree/bohr, ±0.00018). Atoms in the order of the SMILES, hydrogens last

## C=C/C=C(/O)CCO

Energy above the relaxed shape: 0.1374 hartree

18
positions, forces
C -5.268 -0.115 3.989 0.1162 0.1471 -0.0655
C -3.201 0.562 2.145 -0.1192 -0.0571 0.0989
C -2.293 -1.213 0.476 -0.1311 -0.0727 0.0919
C -0.403 -1.061 -0.828 0.1625 0.0012 -0.1613
O 0.183 -3.140 -2.625 -0.0872 0.0175 0.0728
C 1.205 1.413 -1.279 -0.0249 -0.0344 -0.0488
C 4.057 1.024 -1.296 -0.0648 -0.0463 0.1497
O 4.696 -0.754 -2.955 0.0915 -0.0376 -0.0375
H -6.201 -1.708 3.982 -0.0453 -0.0826 -0.0014
H -5.943 1.624 4.958 0.0021 -0.0239 0.0014
H -2.394 2.278 2.370 0.0193 0.0546 0.0055
H -3.228 -3.106 0.659 0.0070 0.0188 -0.0104
H 1.656 -2.497 -3.106 0.0907 0.0163 -0.0426
H 0.314 2.631 0.142 0.0215 0.0122 -0.0136
H 1.011 1.973 -3.378 -0.0210 0.0015 0.0314
H 4.197 0.209 0.898 0.0134 0.0147 -0.0452
H 4.872 2.742 -1.132 0.0401 0.0545 -0.0160
H 6.633 -1.213 -2.732 -0.0710 0.0161 -0.0092

## CSCSSCC1CC1

Energy above the relaxed shape: 0.0117 hartree

21
positions, forces
C 0.311 -0.483 5.585 -0.0129 0.0463 -0.0004
S 2.326 -2.771 4.298 0.0141 -0.0073 -0.0047
C 4.841 -0.721 3.136 -0.0108 -0.0227 -0.0010
S 4.017 1.382 0.623 -0.0036 0.0055 -0.0065
S 3.157 -0.982 -2.278 0.0124 -0.0015 -0.0038
C -0.182 -1.464 -2.067 -0.0199 -0.0037 0.0226
C -1.711 0.878 -2.409 0.0088 0.0314 0.0411
C -4.326 0.701 -3.464 -0.0328 0.0184 0.0206
C -2.279 1.851 -4.942 0.0138 0.0237 -0.0295
H -0.300 0.913 4.066 0.0087 -0.0157 0.0175
H -1.421 -1.355 6.263 0.0025 -0.0035 0.0023
H 1.209 0.644 7.156 -0.0089 -0.0140 -0.0150
H 5.527 0.443 4.652 0.0052 0.0057 0.0075
H 6.272 -2.072 2.532 0.0030 0.0050 -0.0007
H -0.706 -2.742 -3.591 0.0057 -0.0065 -0.0008
H -0.647 -2.354 -0.201 0.0058 0.0042 -0.0182
H -1.399 2.380 -0.892 -0.0047 -0.0240 -0.0223
H -5.833 2.005 -2.708 0.0201 -0.0187 -0.0082
H -4.982 -1.136 -3.955 -0.0044 -0.0097 -0.0043
H -2.299 3.892 -5.241 -0.0012 -0.0069 0.0041
H -1.496 0.895 -6.563 -0.0007 -0.0059 -0.0004